Calculated forces (±0.009 eV/Å), one bond to hydrogen stretched or pressed. Atoms in the order of the SMILES, hydrogens last

| molecule | bond | relaxed length (Å) | length (Å) | force on H, away from its neighbour (eV/Å) | energy above the relaxed shape (eV) |
| --- | --- | --- | --- | --- | --- |
| O=CNC(=S)Nc1cccs1 | C2–H12 | 1.096 | 0.964 | 6.209 | 0.357 |
| O=C(/C=C/CO)c1ccco1 | C5–H15 | 1.090 | 0.959 | 6.384 | 0.369 |